Geometry and vibrations (calculated, isolated molecules, Å, at the energy minimum)

Cc1ccc(C#N)o1, C6H5NO

Vibrational wavenumbers, cm⁻¹: 125, 142, 149, 254, 332, 469, 545, 556, 628, 657, 682, 807, 875, 965, 989, 1018, 1044, 1069, 1230, 1260, 1267, 1390, 1423, 1485, 1500, 1576, 1644, 2282, 3053, 3122, 3151, 3266, 3279
Zero-point energy: 253 kJ/mol
Entropy at 298.15 K (vibrations below 60 cm^-1 counted as 60): 348.2 J/(mol K)
Rotational constants (GHz): 5.896, 1.397, 1.137

13
Cc1ccc(C#N)o1
C -0.3929 1.8245 1.1221
C -0.2797 0.5996 0.2987
C -1.1261 -0.0341 -0.5568
C -0.4307 -1.1774 -1.0489
C 0.7901 -1.1508 -0.4521
C 1.9053 -2.0188 -0.5468
N 2.8052 -2.7428 -0.6399
O 0.9003 -0.0724 0.3746
H -0.2467 1.5957 2.1765
H 0.3557 2.5586 0.8284
H -1.3796 2.2602 0.9923
H -2.1245 0.2786 -0.8039
H -0.7762 -1.9209 -1.7441

Cc1ccc(C(=O)O)o1, C6H6O3

Vibrational wavenumbers, cm⁻¹: 76, 123, 146, 160, 273, 325, 411, 525, 544, 629, 641, 658, 714, 777, 812, 887, 962, 986, 1009, 1042, 1068, 1144, 1220, 1265, 1277, 1385, 1417, 1427, 1485, 1501, 1577, 1640, 1813, 3052, 3121, 3150, 3263, 3279, 3784
Zero-point energy: 296 kJ/mol
Entropy at 298.15 K (vibrations below 60 cm^-1 counted as 60): 373.0 J/(mol K)
Rotational constants (GHz): 4.105, 1.110, 0.878

15
Cc1ccc(C(=O)O)o1
C -1.6184 1.3858 1.5511
C -0.5958 0.5093 0.9359
C 0.3633 -0.3097 1.4517
C 1.0393 -0.8868 0.3393
C 0.4386 -0.3743 -0.7693
C 0.6642 -0.5751 -2.1965
O 0.0349 -0.0642 -3.0855
O 1.6910 -1.4276 -2.4084
O -0.5611 0.4784 -0.4185
H -1.4674 2.4224 1.2539
H -1.5539 1.3191 2.6336
H -2.6186 1.0888 1.2399
H 0.5567 -0.4749 2.4965
H 1.8569 -1.5846 0.3428
H 1.7703 -1.5067 -3.3666

Cc1ccc(C2CC2)o1, C8H10O

Vibrational wavenumbers, cm⁻¹: 46, 122, 147, 169, 234, 308, 377, 464, 597, 629, 674, 691, 791, 798, 834, 844, 899, 932, 963, 991, 1016, 1039, 1055, 1068, 1081, 1097, 1130, 1201, 1212, 1227, 1246, 1261, 1374, 1419, 1425, 1472, 1484, 1503, 1515, 1627, 1665, 3045, 3109, 3143, 3150, 3156, 3166, 3239, 3251, 3254, 3267
Zero-point energy: 421 kJ/mol
Entropy at 298.15 K (vibrations below 60 cm^-1 counted as 60): 378.2 J/(mol K)
Rotational constants (GHz): 4.538, 1.011, 0.878

19
Cc1ccc(C2CC2)o1
C -2.0673 -0.2758 -2.5244
C -1.4873 -0.3209 -1.1620
C -2.0198 -0.4552 0.0772
C -0.9189 -0.4406 0.9970
C 0.2037 -0.2917 0.2506
C 1.6298 -0.1827 0.5711
C 2.0301 0.2237 1.9587
C 2.2318 1.1797 0.8200
O -0.1293 -0.2156 -1.0749
H -1.8206 0.6599 -3.0249
H -3.1491 -0.3615 -2.4630
H -1.6884 -1.0935 -3.1367
H -3.0658 -0.5585 0.3060
H -0.9575 -0.5392 2.0673
H 2.2696 -0.8965 0.0704
H 2.8987 -0.2518 2.3860
H 1.2383 0.4433 2.6581
H 3.2376 1.3521 0.4698
H 1.5644 2.0248 0.7536

Cc1ccc(F)o1, C5H5FO

Vibrational wavenumbers, cm⁻¹: 147, 202, 282, 315, 479, 615, 620, 649, 706, 778, 830, 967, 983, 1017, 1049, 1070, 1237, 1251, 1304, 1407, 1425, 1484, 1504, 1650, 1688, 3047, 3113, 3144, 3264, 3291
Zero-point energy: 236 kJ/mol
Entropy at 298.15 K (vibrations below 60 cm^-1 counted as 60): 325.2 J/(mol K)
Rotational constants (GHz): 6.469, 2.162, 1.637

12
Cc1ccc(F)o1
C 1.7372 -0.1864 0.7988
C 0.3958 -0.0552 0.1882
C -0.7533 -0.7651 0.2721
C -1.7232 -0.1147 -0.5724
C -1.0544 0.9336 -1.0866
F -1.4143 1.8837 -1.9179
O 0.2145 1.0143 -0.6643
H 2.5064 -0.3191 0.0391
H 1.9897 0.6960 1.3853
H 1.7470 -1.0524 1.4557
H -0.9011 -1.6504 0.8643
H -2.7444 -0.3844 -0.7623